## Calculated electron affinities of radicals (gas phase, 298.15 K, ±0.02 eV)

| radical | anion | electron affinity (eV) |
| --- | --- | --- |
| OCC1CC[N]CC1 | OCC1CC[N-]CC1 | 0.988 |
| CC(C)c1csc(C[NH])n1 | CC(C)c1csc(C[NH-])n1 | 1.374 |
| COC=CC[O] | COC=CC[O-] | 1.874 |
| [O]CC1CCNCC1 | [O-]CC1CCNCC1 | 1.947 |
| C#CCC(C=C)OC(=O)[CH]C=C | C#CCC(C=C)OC(=O)[CH-]C=C | 1.994 |
| [O]N=CC1(C(F)F)CCCOC1 | [O-]N=CC1(C(F)F)CCCOC1 | 1.996 |
| [NH]NC(=Nc1nnc2ncncc2n1)c1cccnc1[N+](=O)[O-] | [NH-]NC(=Nc1nnc2ncncc2n1)c1cccnc1[N+](=O)[O-] | 2.816 |
| [C]#CCC(C=C)OC(=O)CC=C | [C-]#CCC(C=C)OC(=O)CC=C | 3.185 |
| N[N]C(=Nc1nnc2ncncc2n1)c1cccnc1[N+](=O)[O-] | N[N-]C(=Nc1nnc2ncncc2n1)c1cccnc1[N+](=O)[O-] | 3.198 |
| CC(C)(CCN)C([O])=O | CC(C)(CCN)C(=O)[O-] | 3.465 |
| C=C(C)C(CO)OP([O])(=O)O | C=C(C)C(CO)OP(=O)([O-])O | 4.698 |